Bonds broken and formed, computed (gas phase, 298.15 K, bond dissociation enthalpies in kJ/mol, from a machine-learned potential, ±2 kJ/mol)

COC(=O)CC(=O)CC(F)(F)F + CCl (chloromethane) -> CCC(F)(F)F + COC(=O)CC(=O)Cl; broken C-C in COC(=O)CC(=O)CC(F)(F)F 356.8, C-Cl in CCl (chloromethane) 349.7; formed C-C in CCC(F)(F)F 392.8, C-Cl in COC(=O)CC(=O)Cl 349.1; ΔH 706.5 - 741.9 = -35.4 kJ/mol

CC(C)(C)c1ncc(CO)cn1 + N (ammonia) -> CN (methylamine) + CC(C)c1ncc(CO)cn1; broken C-C in CC(C)(C)c1ncc(CO)cn1 319.1, N-H in N (ammonia) 448.6; formed C-N in CN (methylamine) 352.4, C-H in CC(C)c1ncc(CO)cn1 361.4; ΔH 767.7 - 713.8 = 53.9 kJ/mol

C=Cc1ccc(Cl)nn1 + [H][H] (hydrogen) -> Cl (hydrogen chloride) + C=Cc1cccnn1; broken Cl-C in C=Cc1ccc(Cl)nn1 389.5, H-H in [H][H] (hydrogen) 435.4; formed Cl-H in Cl (hydrogen chloride) 431.1, C-H in C=Cc1cccnn1 456.4; ΔH 824.9 - 887.5 = -62.6 kJ/mol